# Computed acidities of CC(C)c1ccc(S(C)(=O)=O)nn1 (isolated molecules, 298.15 K, ±0.6 kcal/mol)

ion formed	atom	deprotonation enthalpy (kcal/mol)
[CH2-]S(=O)(=O)c1ccc(C(C)C)nn1	C	360.1